Conformers (calculated, gas phase, atoms numbered as in the SMILES, hydrogens last, machine-learned potential, ±0.1 kcal/mol):

N#C[C@](O)(Cl)CB(O)O:

| conformer | shape | relative energy (kcal/mol) |
| --- | --- | --- |
| 1 | C2-C3-O4-H10 -54°; C2-C3-C6-B7 -179°; C3-C6-B7-O8 -151°; C6-B7-O8-H13 -176°; C6-B7-O9-H14 -2°; hydrogen bond O9-H···O4 2.04 Å | 0.00 |
| 2 | C2-C3-O4-H10 -52°; C2-C3-C6-B7 54°; C3-C6-B7-O8 -152°; C6-B7-O8-H13 -177°; C6-B7-O9-H14 2° | 1.61 |
| 3 | C2-C3-O4-H10 -59°; C2-C3-C6-B7 59°; C3-C6-B7-O8 -50°; C6-B7-O8-H13 2°; C6-B7-O9-H14 -4° | 4.42 |
| 4 | C2-C3-O4-H10 175°; C2-C3-C6-B7 62°; C3-C6-B7-O8 -34°; C6-B7-O8-H13 179°; C6-B7-O9-H14 177° | 6.83 |

N#C[C@](O)(Cl)CC1CC1:

| conformer | shape | relative energy (kcal/mol) |
| --- | --- | --- |
| 1 | C2-C3-O4-H10 -54°; C2-C3-C6-C7 -61°; C3-C6-C7-C8 157° | 0.00 |
| 2 | C2-C3-O4-H10 -55°; C2-C3-C6-C7 56°; C3-C6-C7-C8 -85° | 0.02 |
| 3 | C2-C3-O4-H10 -58°; C2-C3-C6-C7 54°; C3-C6-C7-C8 161° | 0.59 |
| 4 | C2-C3-O4-H10 -56°; C2-C3-C6-C7 177°; C3-C6-C7-C8 155° | 1.17 |
| 5 | C2-C3-O4-H10 90°; C2-C3-C6-C7 -65°; C3-C6-C7-C8 -157° | 2.35 |

N#C[C@](O)(Cl)CCO:

| conformer | shape | relative energy (kcal/mol) |
| --- | --- | --- |
| 1 | C2-C3-O4-H9 160°; C2-C3-C6-C7 174°; C3-C6-C7-O8 59°; C6-C7-O8-H14 -170°; hydrogen bond O4-H···O8 1.85 Å | 0.00 |
| 2 | C2-C3-O4-H9 95°; C2-C3-C6-C7 -61°; C3-C6-C7-O8 -64°; C6-C7-O8-H14 169°; hydrogen bond O4-H···O8 1.84 Å | 1.53 |
| 3 | C2-C3-O4-H9 -56°; C2-C3-C6-C7 -65°; C3-C6-C7-O8 -78°; C6-C7-O8-H14 57°; hydrogen bond O8-H···O4 2.13 Å | 2.15 |
| 4 | C2-C3-O4-H9 -54°; C2-C3-C6-C7 178°; C3-C6-C7-O8 -86°; C6-C7-O8-H14 67° | 3.50 |
| 5 | C2-C3-O4-H9 -55°; C2-C3-C6-C7 -179°; C3-C6-C7-O8 -179°; C6-C7-O8-H14 -178° | 3.71 |

N#C[C@](O)(Cl)CF:

| conformer | shape | relative energy (kcal/mol) |
| --- | --- | --- |
| 1 | C2-C3-O4-H8 170°; C2-C3-C6-F7 -173° | 0.00 |
| 2 | C2-C3-O4-H8 -57°; C2-C3-C6-F7 57° | 0.41 |
| 3 | C2-C3-O4-H8 73°; C2-C3-C6-F7 -68° | 1.35 |

N#C[C@](O)(Cl)Cc1ccco1:

| conformer | shape | relative energy (kcal/mol) |
| --- | --- | --- |
| 1 | C2-C3-O4-H12 166°; C2-C3-C6-C7 176°; C3-C6-C7-C8 -119° | 0.00 |
| 2 | C2-C3-O4-H12 -51°; C2-C3-C6-C7 -56°; C3-C6-C7-C8 -80° | 1.13 |
| 3 | C2-C3-O4-H12 -60°; C2-C3-C6-C7 174°; C3-C6-C7-C8 77° | 1.55 |
| 4 | C2-C3-O4-H12 92°; C2-C3-C6-C7 -63°; C3-C6-C7-C8 109° | 1.61 |
| 5 | C2-C3-O4-H12 82°; C2-C3-C6-C7 -68°; C3-C6-C7-C8 -91° | 2.61 |

N#C[C@](O)(F)CN:

| conformer | shape | relative energy (kcal/mol) |
| --- | --- | --- |
| 1 | C2-C3-O4-H8 157°; C2-C3-C6-N7 -170°; C3-C6-N7-H11 -83°; hydrogen bond O4-H···N7 2.05 Å | 0.00 |
| 2 | C2-C3-O4-H8 -50°; C2-C3-C6-N7 -60°; C3-C6-N7-H11 65° | 2.25 |
| 3 | C2-C3-O4-H8 -54°; C2-C3-C6-N7 178°; C3-C6-N7-H11 59° | 2.35 |
| 4 | C2-C3-O4-H8 97°; C2-C3-C6-N7 -77°; C3-C6-N7-H11 82°; hydrogen bond O4-H···N7 2.07 Å | 2.51 |
| 5 | C2-C3-O4-H8 -48°; C2-C3-C6-N7 59°; C3-C6-N7-H11 -166° | 3.30 |